Bond dissociation enthalpies (computed, gas phase, 298.15 K, from a machine-learned potential, ±0.02 eV):

**Nc1ccnc(CO)c1**

bond,radicals formed,bond dissociation enthalpy (eV)
C-N,[NH2] + OCc1c[c]ccn1,4.626
C-C,Nc1c[c]ncc1 + [CH2]O,4.257
C-O,[CH2]c1cc(N)ccn1 + [OH],3.716
N-H,[NH]c1ccnc(CO)c1 + [H],4.200
C-H,Nc1[c]cnc(CO)c1 + [H],4.969
C-H,Nc1c[c]nc(CO)c1 + [H],4.699
C-H,Nc1ccnc([CH]O)c1 + [H],3.486
O-H,Nc1ccnc(C[O])c1 + [H],4.608
C-H,Nc1[c]c(CO)ncc1 + [H],4.940

**Nc1ccnc(N)c1**

bond,radicals formed,bond dissociation enthalpy (eV)
C-N,[NH2] + Nc1c[c]ccn1,4.595
C-N,Nc1c[c]ncc1 + [NH2],4.550
N-H,[NH]c1ccnc(N)c1 + [H],4.160
C-H,Nc1[c]cnc(N)c1 + [H],4.990
C-H,Nc1c[c]nc(N)c1 + [H],4.660
N-H,[NH]c1cc(N)ccn1 + [H],4.131
C-H,Nc1[c]c(N)ncc1 + [H],4.933

**O=Cc1cc(F)ccn1**

bond,radicals formed,bond dissociation enthalpy (eV)
C-C,[CH]=O + Fc1c[c]ncc1,4.072
C-F,O=Cc1c[c]ccn1 + [F],5.464
C-H,O=[C]c1cc(F)ccn1 + [H],4.068
C-H,O=Cc1[c]c(F)ccn1 + [H],5.110
C-H,O=Cc1cc(F)[c]cn1 + [H],5.040
C-H,O=Cc1cc(F)c[c]n1 + [H],4.710

**O=Cc1cc(S)ccn1**

bond,radicals formed,bond dissociation enthalpy (eV)
C-C,[CH]=O + Sc1c[c]ncc1,4.076
C-S,O=Cc1c[c]ccn1 + [SH],3.819
C-H,O=[C]c1cc(S)ccn1 + [H],4.059
C-H,O=Cc1[c]c(S)ccn1 + [H],4.998
S-H,O=Cc1cc([S])ccn1 + [H],3.689
C-H,O=Cc1cc(S)[c]cn1 + [H],4.944
C-H,O=Cc1cc(S)c[c]n1 + [H],4.697